Bond strengths (computed, gas phase, 298.15 K, from a machine-learned potential, ±0.6 kcal/mol)

FC(F)(F)c1cscc1Br

bond,radicals formed,bond dissociation enthalpy (kcal/mol)
C-F,[F] (fluorine atom) + F[C](F)c1cscc1Br,121.0
C-H,FC(F)(F)c1cs[c]c1Br + [H] (hydrogen atom),119.8
C-H,FC(F)(F)c1[c]scc1Br + [H] (hydrogen atom),119.3
C-C,F[C](F)F + Brc1[c]csc1,112.4
C-Br,FC(F)(F)c1[c]csc1 + [Br] (bromine atom),82.6

CC(=O)Oc1cccc(NC(=O)CC=O)c1

bond,radicals formed,bond dissociation enthalpy (kcal/mol)
C-H,CC(=O)Oc1[c]ccc(NC(=O)CC=O)c1 + [H] (hydrogen atom),114.3
C-H,CC(=O)Oc1[c]c(NC(=O)CC=O)ccc1 + [H] (hydrogen atom),114.3
C-H,CC(=O)Oc1cc[c]c(NC(=O)CC=O)c1 + [H] (hydrogen atom),114.1
C-H,CC(=O)Oc1c[c]cc(NC(=O)CC=O)c1 + [H] (hydrogen atom),113.1
C-N,CC(=O)Oc1c[c]ccc1 + [NH]C(=O)CC=O,112.9
C-O,CC([O])=O + O=CCC(=O)Nc1c[c]ccc1,99.9
N-H,CC(=O)Oc1cccc([N]C(=O)CC=O)c1 + [H] (hydrogen atom),99.3
C-H,[CH2]C(=O)Oc1cccc(NC(=O)CC=O)c1 + [H] (hydrogen atom),98.6
C-C,[CH3] (methyl radical) + O=[C]Oc1cccc(NC(=O)CC=O)c1,92.9
C-H,CC(=O)Oc1cccc(NC(=O)C[C]=O)c1 + [H] (hydrogen atom),90.6
C-H,CC(=O)Oc1cccc(NC(=O)[CH]C=O)c1 + [H] (hydrogen atom),89.5
C-N,CC(=O)Oc1cccc([NH])c1 + O=[C]CC=O,86.6
C-C,CC(=O)Oc1cccc(N[C]=O)c1 + [CH2]C=O,81.2
C-C,[CH2]C(=O)Nc1cccc(OC(C)=O)c1 + [CH]=O (formyl radical),80.2
C-O,C[C]=O (acetyl radical) + [O]c1cccc(NC(=O)CC=O)c1,76.7

CC(=O)c1ccc2cccc(S)c2c1

bond,radicals formed,bond dissociation enthalpy (kcal/mol)
C-H,CC(=O)c1ccc2[c]ccc(S)c2c1 + [H] (hydrogen atom),113.9
C-H,CC(=O)c1[c]cc2cccc(S)c2c1 + [H] (hydrogen atom),113.3
C-H,CC(=O)c1c[c]c2cccc(S)c2c1 + [H] (hydrogen atom),113.1
C-H,CC(=O)c1ccc2cc[c]c(S)c2c1 + [H] (hydrogen atom),112.9
C-H,CC(=O)c1ccc2c[c]cc(S)c2c1 + [H] (hydrogen atom),112.8
C-H,CC(=O)c1[c]c2c(S)cccc2cc1 + [H] (hydrogen atom),111.4
C-C,C[C]=O (acetyl radical) + Sc1cccc2cc[c]cc12,98.7
C-H,[CH2]C(=O)c1ccc2cccc(S)c2c1 + [H] (hydrogen atom),97.0
C-S,CC(=O)c1ccc2ccc[c]c2c1 + [SH] (sulfanyl radical),88.1
C-C,[CH3] (methyl radical) + O=[C]c1ccc2cccc(S)c2c1,85.3
S-H,CC(=O)c1ccc2cccc([S])c2c1 + [H] (hydrogen atom),78.7